**Heats of reaction (calculated, isolated molecules, 298.15 K, ±0.7 kcal/mol)**

{"reaction": "CC(=O)Oc1ccc2ccc([N+](=O)[O-])cc2n1 + methane (C) → ethane (CC) + O=COc1ccc2ccc([N+](=O)[O-])cc2n1", "type": "exchange of groups with methane", "reaction_enthalpy_kcal_per_mol": 9.9}
{"reaction": "CC(=O)Oc1ccc2ccc([N+](=O)[O-])cc2n1 + water (O) → acetic acid (CC(=O)O) + O=[N+]([O-])c1ccc2ccc(O)nc2c1", "type": "hydrolysis of the C(=O)-O bond", "reaction_enthalpy_kcal_per_mol": -8.2}
{"reaction": "CC(=O)Oc1ccc2ccc([N+](=O)[O-])cc2n1 + nitric acid (O[N+](=O)[O-]) → CC(=O)Oc1nc2cc([N+](=O)[O-])ccc2cc1[N+](=O)[O-] + water (O)", "type": "nitration of the aromatic ring with nitric acid", "reaction_enthalpy_kcal_per_mol": -23.5}
{"reaction": "CC(=O)Oc1ccc2ccc([N+](=O)[O-])cc2n1 + chlorine (ClCl) → CC(=O)Oc1ccc2ccc([N+](=O)[O-])c(Cl)c2n1 + hydrogen chloride (Cl)", "type": "chlorination of the aromatic ring", "reaction_enthalpy_kcal_per_mol": -20.5}
{"reaction": "FC1CCCC1C(F)(F)F + chlorine (ClCl) → FC1C(Cl)CCC1C(F)(F)F + hydrogen chloride (Cl)", "type": "chlorination of a saturated carbon", "reaction_enthalpy_kcal_per_mol": -28.6}
{"reaction": "FC1CCCC1C(F)(F)F + chlorine (ClCl) → FC(F)(F)C1CCCC1(F)Cl + hydrogen chloride (Cl)", "type": "chlorination of a saturated carbon", "reaction_enthalpy_kcal_per_mol": -27.7}
{"reaction": "FC1CCCC1C(F)(F)F + methane (C) → CC1CCCC1F + fluoroform (FC(F)F)", "type": "exchange of groups with methane", "reaction_enthalpy_kcal_per_mol": 9.1}
{"reaction": "Cc1cocc1CCO + nitric acid (O[N+](=O)[O-]) → Cc1coc([N+](=O)[O-])c1CCO + water (O)", "type": "nitration of the aromatic ring with nitric acid", "reaction_enthalpy_kcal_per_mol": -27.2}
{"reaction": "Cc1cocc1CCO → Cc1cocc1CC=O + hydrogen ([H][H])", "type": "loss of hydrogen from the alcohol", "reaction_enthalpy_kcal_per_mol": 18.2}
{"reaction": "Cc1cocc1CCO → C=Cc1cocc1C + water (O)", "type": "loss of water", "reaction_enthalpy_kcal_per_mol": 7.6}
{"reaction": "Cc1cocc1CCO + methane (C) → CCc1cocc1C + methanol (CO)", "type": "exchange of groups with methane", "reaction_enthalpy_kcal_per_mol": 7.2}